Geometry, calculated (gas phase, Å, at the energy minimum):

COCc1cc(-c2ccc(C(F)(F)F)cc2)[nH]n1, C12H11F3N2O:

29
COCc1cc(-c2ccc(C(F)(F)F)cc2)[nH]n1
C -0.446 -4.696 1.009
O -0.257 -4.587 -0.386
C 0.976 -3.974 -0.708
C 1.020 -2.532 -0.316
C 0.146 -1.498 -0.707
C 0.618 -0.367 -0.071
C 0.151 1.017 -0.086
C 1.030 2.082 0.129
C 0.572 3.392 0.115
C -0.772 3.648 -0.125
C -1.263 5.063 -0.198
F -0.538 5.884 0.569
F -1.199 5.543 -1.449
F -2.537 5.170 0.192
C -1.658 2.599 -0.352
C -1.197 1.292 -0.327
N 1.706 -0.771 0.634
N 1.959 -2.085 0.514
H 0.361 -5.275 1.467
H -1.390 -5.210 1.162
H -0.486 -3.714 1.487
H 1.082 -4.079 -1.786
H 1.808 -4.491 -0.220
H -0.691 -1.566 -1.379
H 2.084 1.893 0.283
H 1.257 4.209 0.285
H -2.703 2.804 -0.532
H -1.888 0.474 -0.477
H 2.255 -0.226 1.272

Rotational constants (GHz): 1.397, 0.141, 0.134

COCc1cc(-c2ccccc2)[nH]n1, C11H12N2O:

26
COCc1cc(-c2ccccc2)[nH]n1
C -2.040 3.526 1.045
O -0.973 3.863 0.184
C 0.273 3.420 0.688
C 0.390 1.930 0.708
C 0.272 1.031 -0.372
C 0.458 -0.221 0.178
C 0.459 -1.556 -0.420
C -0.306 -1.806 -1.562
C -0.311 -3.067 -2.143
C 0.440 -4.098 -1.588
C 1.204 -3.857 -0.451
C 1.219 -2.593 0.126
N 0.671 -0.010 1.501
N 0.619 1.287 1.851
H -2.945 3.931 0.602
H -1.894 3.963 2.037
H -2.142 2.444 1.154
H 0.438 3.793 1.704
H 1.024 3.852 0.029
H 0.101 1.269 -1.407
H -0.906 -1.011 -1.982
H -0.908 -3.247 -3.026
H 0.433 -5.079 -2.039
H 1.799 -4.650 -0.021
H 1.847 -2.408 0.988
H 0.778 -0.705 2.217

Rotational constants (GHz): 2.000, 0.318, 0.289